Distorted molecules, calculated positions (Å), relaxed positions (Å), forces (eV/Å, ±0.009) and work on the way back, half of force times distance (eV). Atoms in the order of the SMILES, hydrogens last

# CC(=O)Nc1cc(Br)n[nH]1

16
positions, relaxed positions, forces, work
C 2.130 1.503 -1.344 2.189 1.500 -1.280 1.789 -0.225 1.056 0.087
C 0.761 1.085 -0.889 0.794 1.127 -0.858 3.816 -0.682 0.741 0.060
O -0.133 1.764 -1.207 -0.186 1.765 -1.200 -4.543 2.025 -1.102 0.118
N 0.674 0.029 -0.039 0.697 0.014 -0.069 -0.313 -0.153 -0.267 0.002
C -0.533 -0.494 0.412 -0.494 -0.513 0.417 1.839 -0.399 0.596 0.041
C -0.691 -1.575 1.230 -0.698 -1.629 1.201 0.182 -0.635 0.555 0.008
C -2.083 -1.545 1.407 -2.097 -1.647 1.360 1.623 -6.782 3.600 0.250
Br -3.082 -3.006 2.296 -3.077 -2.906 2.323 0.764 1.210 -0.536 0.055
N -2.679 -0.711 0.754 -2.709 -0.654 0.744 -4.424 4.342 -2.152 0.201
N -1.736 0.015 0.187 -1.698 0.036 0.168 0.414 3.172 -2.465 0.065
H 2.901 0.857 -0.854 2.956 0.882 -0.820 -0.340 0.542 -0.601 -0.013
H 2.344 2.566 -1.012 2.360 2.541 -1.022 -0.495 -1.263 -0.526 0.014
H 2.229 1.418 -2.432 2.256 1.409 -2.362 -0.126 0.105 0.350 0.010
H 1.507 -0.463 0.221 1.536 -0.473 0.184 -0.009 -0.062 -0.015 0.000
H 0.005 -2.317 1.594 0.027 -2.315 1.595 -0.043 0.359 -0.045 0.000
H -1.870 0.907 -0.352 -1.856 0.862 -0.385 -0.134 -1.555 0.813 0.021

Sum of the work: 0.919 eV. Energy above the relaxed shape: 0.905 eV

# CO/C=C/[C@H]1C[C@@H]1[C@@H]1CO1

22
positions, relaxed positions, forces, work
C -3.593 -0.376 -1.707 -3.591 -0.343 -1.731 0.126 1.464 -0.825 0.034
O -3.332 -0.953 -0.466 -3.324 -0.975 -0.496 0.113 -0.468 0.030 0.005
C -2.142 -0.628 0.097 -2.156 -0.633 0.100 -0.289 -0.159 0.605 0.003
C -1.230 0.238 -0.347 -1.228 0.217 -0.348 0.355 -0.112 -0.165 0.002
C 0.027 0.515 0.413 0.014 0.505 0.407 -0.807 -0.453 -0.277 0.008
C 0.676 -0.548 1.278 0.650 -0.513 1.313 -0.756 0.333 1.670 0.045
C 1.294 -0.164 0.023 1.315 -0.152 0.017 1.771 0.467 -1.271 0.025
C 2.573 0.650 0.054 2.565 0.654 0.024 -0.562 0.376 -1.980 0.033
C 3.664 0.411 0.965 3.668 0.370 0.942 0.753 -1.911 0.402 0.036
O 2.815 1.464 1.190 2.778 1.466 1.181 -1.405 1.376 0.587 0.025
H -4.556 -0.721 -2.070 -4.555 -0.713 -2.063 0.051 -0.278 0.144 -0.001
H -3.674 0.738 -1.601 -3.633 0.742 -1.612 0.179 -0.765 -0.128 0.003
H -2.805 -0.590 -2.465 -2.825 -0.593 -2.469 -0.435 -0.008 0.546 0.003
H -2.048 -1.163 1.047 -2.045 -1.153 1.041 0.120 0.320 -0.358 0.003
H -1.349 0.726 -1.315 -1.366 0.743 -1.284 -0.019 -0.019 0.338 0.005
H 0.113 1.523 0.772 0.134 1.529 0.741 0.242 0.267 0.124 0.001
H 0.179 -1.496 1.353 0.201 -1.492 1.382 -0.018 -0.242 -0.026 -0.001
H 1.093 -0.169 2.219 1.102 -0.138 2.219 -0.019 -0.257 -0.513 -0.004
H 1.245 -0.878 -0.810 1.252 -0.884 -0.778 -0.007 0.378 0.378 0.005
H 2.823 1.173 -0.909 2.804 1.160 -0.905 -0.324 -0.564 0.962 0.009
H 4.651 0.696 0.688 4.678 0.655 0.680 0.728 -0.036 -0.146 0.011
H 3.557 -0.440 1.647 3.563 -0.455 1.637 0.203 0.290 -0.101 -0.001

Sum of the work: 0.250 eV. Energy above the relaxed shape: 0.245 eV

# OCBr

6
positions, relaxed positions, forces, work
O -0.642 0.655 0.690 -0.642 0.655 0.690 -0.226 0.441 0.513 0.000
C 0.270 0.124 -0.191 0.270 0.124 -0.191 1.239 1.603 0.935 0.000
Br -0.410 -1.255 -1.150 -0.469 -1.374 -1.233 -1.337 -2.644 -1.836 0.273
H -0.838 0.003 1.367 -0.838 0.003 1.367 -0.020 -0.004 -0.019 0.000
H 1.153 -0.292 0.284 1.153 -0.292 0.284 0.176 0.363 0.170 0.000
H 0.525 0.885 -0.917 0.525 0.885 -0.917 0.169 0.242 0.237 0.000

Sum of the work: 0.273 eV. Energy above the relaxed shape: 0.242 eV

# C#C/C=C/OCO

13
positions, relaxed positions, forces, work
C -1.278 2.715 1.733 -1.278 2.715 1.733 0.117 -0.214 -0.112 0.000
C -0.793 1.760 1.173 -0.793 1.760 1.173 -0.307 -0.071 -0.318 0.000
C -0.193 0.639 0.532 -0.193 0.639 0.532 5.443 3.867 8.028 0.000
C -0.517 -0.061 -0.390 -0.796 0.052 -0.511 -12.826 1.289 -9.584 2.442
O -0.371 -1.039 -1.195 -0.371 -1.039 -1.195 2.871 -2.545 0.082 0.000
C 0.724 -1.748 -0.658 0.724 -1.748 -0.658 1.010 -1.874 -0.712 0.000
O 1.932 -1.066 -0.775 1.932 -1.066 -0.775 -0.115 0.058 -0.025 0.000
H -1.709 3.552 2.222 -1.709 3.552 2.222 0.005 0.007 0.009 0.000
H 0.765 0.302 0.897 0.765 0.302 0.897 0.661 0.562 1.040 0.000
H -1.727 0.424 -0.913 -1.727 0.424 -0.913 3.004 -0.952 1.540 0.000
H 0.569 -1.919 0.407 0.569 -1.919 0.407 -0.021 -0.006 -0.053 0.000
H 0.732 -2.690 -1.205 0.732 -2.690 -1.205 0.130 -0.105 0.094 0.000
H 2.144 -0.981 -1.708 2.144 -0.981 -1.708 0.025 -0.015 0.012 0.000

Sum of the work: 2.442 eV. Energy above the relaxed shape: 2.906 eV

# CC(C)(C)CC=C=CC(N)=O

26
positions, relaxed positions, forces, work
C -0.874 0.813 0.931 -0.806 0.889 1.024 7.258 9.451 15.091 1.308
C -1.341 0.119 0.044 -1.554 0.132 -0.071 -13.212 -7.763 -14.886 2.213
C -1.912 1.153 -1.212 -2.063 1.119 -1.120 -8.431 -4.234 7.060 1.033
C -2.779 -0.484 0.549 -2.741 -0.605 0.543 12.552 -16.060 -7.571 1.233
C -0.623 -0.963 -0.730 -0.634 -0.918 -0.720 4.436 2.489 9.025 0.077
C 0.571 -0.372 -1.259 0.637 -0.358 -1.302 3.843 -1.119 0.157 0.116
C 1.798 -0.749 -0.963 1.831 -0.735 -0.928 1.982 -1.175 1.727 0.055
C 3.002 -1.172 -0.454 3.022 -1.095 -0.513 -8.290 6.395 1.969 0.105
C 3.705 -0.526 0.582 3.746 -0.425 0.605 7.379 2.153 3.693 0.302
N 3.215 0.513 1.275 3.047 0.517 1.290 -9.520 -2.506 -6.023 0.749
O 5.008 -0.748 0.829 4.891 -0.730 0.882 -5.135 -0.255 -1.498 0.258
H -1.550 1.595 1.555 -1.482 1.562 1.551 1.086 -1.940 -1.660 0.072
H -0.363 0.188 1.758 -0.375 0.199 1.753 -0.686 0.682 -0.678 0.010
H -0.076 1.427 0.589 -0.002 1.493 0.600 1.053 0.896 -0.244 0.067
H -1.238 1.644 -1.631 -1.249 1.691 -1.565 5.621 4.475 -3.617 -0.045
H -2.599 0.599 -1.841 -2.592 0.598 -1.919 0.649 -0.433 -0.619 0.027
H -2.802 1.788 -0.649 -2.754 1.830 -0.666 2.721 -0.742 -1.239 0.060
H -3.365 -1.257 -0.141 -3.288 -1.162 -0.218 1.334 2.117 1.001 0.113
H -2.368 -1.298 1.432 -2.409 -1.310 1.307 -1.179 1.987 -2.009 0.138
H -3.272 0.047 0.974 -3.431 0.100 1.009 -10.545 11.820 8.569 1.302
H -1.085 -1.351 -1.426 -1.194 -1.420 -1.514 -5.386 -3.588 -6.534 0.705
H -0.366 -1.751 0.032 -0.375 -1.675 0.022 0.006 0.426 -0.810 0.020
H 0.592 0.316 -2.030 0.559 0.390 -2.085 -0.701 1.617 -1.435 0.111
H 3.573 -1.756 -0.861 3.563 -1.907 -0.978 5.401 -6.779 -4.798 0.765
H 1.966 0.671 1.049 2.126 0.789 1.006 5.112 -0.446 1.076 0.360
H 3.521 1.016 1.972 3.527 1.032 2.004 2.651 2.530 4.250 0.096

Sum of the work: 11.250 eV. Energy above the relaxed shape: 10.315 eV

# C=C(CO/C=C/C(=O)O)c1ccc(Cl)cc1

27
positions, relaxed positions, forces, work
C -0.363 -2.555 1.578 -0.378 -2.575 1.332 3.257 2.774 -3.943 0.433
C -0.325 -1.377 0.842 -0.344 -1.342 0.814 3.219 1.866 2.149 -0.028
C 1.012 -0.670 0.306 0.951 -0.803 0.290 -0.897 -5.818 -1.197 0.424
O 0.668 -0.419 -1.069 0.751 -0.362 -1.052 3.861 2.557 0.293 0.236
C 1.834 0.292 -1.609 1.798 0.214 -1.649 -8.533 -1.891 -5.763 0.343
C 3.011 0.418 -1.228 3.023 0.414 -1.139 6.682 -0.213 6.422 0.326
C 4.068 1.152 -2.002 4.012 1.080 -1.989 -1.713 -4.793 8.630 0.277
O 3.824 1.489 -3.014 3.843 1.474 -3.118 -2.880 4.791 -13.064 0.616
O 5.216 1.278 -1.485 5.197 1.217 -1.349 -5.028 -6.711 11.166 1.012
C -1.309 -0.294 0.838 -1.527 -0.456 0.778 -6.781 -11.421 -0.964 1.693
C -2.735 -0.935 0.666 -2.816 -0.991 0.697 -2.425 -1.482 0.350 0.145
C -3.931 -0.182 0.691 -3.935 -0.174 0.697 2.515 0.845 -0.375 -0.003
C -3.746 1.259 0.722 -3.770 1.204 0.768 -0.654 -0.012 0.706 0.024
Cl -5.160 2.201 0.880 -5.161 2.231 0.761 -1.077 0.516 -0.111 0.015
C -2.571 1.919 0.802 -2.504 1.765 0.829 -1.468 -19.467 -1.506 1.429
C -1.396 0.936 0.767 -1.391 0.934 0.826 1.817 10.628 1.149 0.028
H -1.203 -3.024 1.848 -1.270 -2.971 1.795 -3.195 -1.155 1.423 0.039
H 0.481 -3.213 1.394 0.499 -3.206 1.320 0.178 0.135 0.454 -0.015
H 1.879 -1.433 0.252 1.722 -1.576 0.310 -1.264 1.035 0.563 0.042
H 1.345 0.176 0.825 1.301 0.043 0.890 0.027 1.350 0.808 -0.064
H 1.572 0.529 -2.715 1.566 0.534 -2.655 0.358 0.021 2.132 0.063
H 3.299 0.033 -0.169 3.323 0.114 -0.150 -0.284 0.810 -1.958 0.011
H 5.746 1.676 -1.950 5.782 1.661 -1.975 8.620 6.668 -8.069 0.206
H -3.069 -2.107 0.553 -2.945 -2.061 0.610 1.860 2.761 0.369 0.189
H -4.973 -0.549 0.632 -4.928 -0.594 0.628 1.022 -0.038 -0.001 0.024
H -2.306 2.727 0.849 -2.391 2.838 0.872 3.938 15.798 0.909 0.720
H -0.377 1.388 0.959 -0.410 1.386 0.866 -1.152 0.450 -0.570 0.045

Sum of the work: 8.229 eV. Energy above the relaxed shape: 7.974 eV